Electron affinities of radicals, computed (isolated molecules, 298.15 K, ±0.4 kcal/mol):

{"radical": "C=C([O])CC1CO1", "anion": "C=C([O-])CC1CO1", "electron_affinity_kcal_per_mol": 47.5}
{"radical": "C=C([O])CC=O", "anion": "C=C([O-])CC=O", "electron_affinity_kcal_per_mol": 53.0}
{"radical": "C=C(O)[CH]C=O", "anion": "C=C(O)[CH-]C=O", "electron_affinity_kcal_per_mol": 51.6}
{"radical": "C=C([O])CCC#N", "anion": "C=C([O-])CCC#N", "electron_affinity_kcal_per_mol": 54.2}
{"radical": "C=C(O)C[CH]C#N", "anion": "C=C(O)C[CH-]C#N", "electron_affinity_kcal_per_mol": 48.8}
{"radical": "C=C([O])CCCO", "anion": "C=C([O-])CCCO", "electron_affinity_kcal_per_mol": 55.0}